Calculated conformers (gas phase, atoms numbered as in the SMILES, hydrogens last, from a machine-learned potential, ±0.1 kcal/mol)

**CNCC(C)(C)C[Si](C)(C)c1nn(C(=O)O)nc1SC**

conformer: shape | energy above the lowest (kcal/mol)
1: C1-N2-C3-C4 177°; N2-C3-C4-C5 55°; C3-C4-C7-Si8 -55°; C4-C7-Si8-C9 -50°; C7-Si8-C11-N12 41°; hydrogen bond N2-H···N12 2.29 Å; hydrogen bond O16-H···N17 1.99 Å | 0.00
2: C1-N2-C3-C4 175°; N2-C3-C4-C5 -65°; C3-C4-C7-Si8 61°; C4-C7-Si8-C9 69°; C7-Si8-C11-N12 -66° | 1.81
3: C1-N2-C3-C4 -178°; N2-C3-C4-C5 62°; C3-C4-C7-Si8 -51°; C4-C7-Si8-C9 75°; C7-Si8-C11-N12 -2°; hydrogen bond O16-H···N12 1.98 Å | 1.82
4: C1-N2-C3-C4 -179°; N2-C3-C4-C5 61°; C3-C4-C7-Si8 -51°; C4-C7-Si8-C9 76°; C7-Si8-C11-N12 3°; hydrogen bond O16-H···N17 1.99 Å | 2.58
5: C1-N2-C3-C4 -166°; N2-C3-C4-C5 177°; C3-C4-C7-Si8 67°; C4-C7-Si8-C9 30°; C7-Si8-C11-N12 1°; hydrogen bond O16-H···N12 1.99 Å | 2.64

**CNCC(C)(C)N(C)c1nnc(CCO)c2c(SC)cn(C)c12**

1: C1-N2-C3-C4 102°; N2-C3-C4-C5 179°; C3-C4-N7-C8 -71°; C4-N7-C9-N10 78°; N11-C12-C13-C14 23°; hydrogen bond O15-H···N11 2.03 Å | 0.00
2: C1-N2-C3-C4 -179°; N2-C3-C4-C5 -167°; C3-C4-N7-C8 -74°; C4-N7-C9-N10 63°; N11-C12-C13-C14 -13°; hydrogen bond O15-H···N11 2.05 Å | 2.41
3: C1-N2-C3-C4 -171°; N2-C3-C4-C5 -47°; C3-C4-N7-C8 -53°; C4-N7-C9-N10 -56°; N11-C12-C13-C14 -9°; hydrogen bond O15-H···N11 2.06 Å | 2.84
4: C1-N2-C3-C4 176°; N2-C3-C4-C5 -74°; C3-C4-N7-C8 -91°; C4-N7-C9-N10 66°; N11-C12-C13-C14 -59°; hydrogen bond O15-H···N11 2.00 Å | 2.96
5: C1-N2-C3-C4 164°; N2-C3-C4-C5 180°; C3-C4-N7-C8 -169°; C4-N7-C9-N10 -57°; N11-C12-C13-C14 32° | 3.67